Distorted molecules: calculated positions (bohr) and forces (hartree/bohr, ±0.00018); atoms in the order of the SMILES, hydrogens last

## CS[C@H]1C[C@H]1/C=C/C(C)C

Energy above the relaxed shape: 0.0443 hartree

atom x y z Fx Fy Fz
C1 1.061 -3.134 -5.216 -0.0215 0.0165 -0.0498
S2 -0.752 -5.286 -3.461 -0.0081 -0.0129 0.0094
C3 -3.373 -3.365 -2.714 -0.0080 -0.0007 0.0205
C4 -4.785 -3.783 -0.284 0.0262 0.0063 0.0321
C5 -3.245 -1.304 -0.708 -0.0223 -0.0299 -0.0134
C6 -0.911 -0.667 0.524 0.0107 -0.1106 0.0060
C7 -0.179 1.509 1.188 -0.0088 0.1073 0.0057
C8 2.271 2.123 2.448 -0.0249 0.0056 0.0402
C9 1.695 3.485 4.922 0.0074 -0.0314 0.0461
C10 3.750 3.859 0.931 0.0593 -0.0281 -0.0542
H11 2.761 -4.018 -5.808 0.0183 -0.0091 0.0026
H12 0.163 -2.548 -7.087 0.0033 -0.0104 0.0237
H13 1.405 -1.406 -4.265 0.0073 0.0136 0.0158
H14 -4.637 -2.977 -4.195 -0.0088 0.0061 -0.0236
H15 -3.804 -4.918 1.151 -0.0062 -0.0017 -0.0103
H16 -6.853 -3.750 0.025 0.0165 0.0033 -0.0138
H17 -4.420 0.252 -1.057 -0.0135 0.0215 -0.0096
H18 0.378 -2.297 1.059 -0.0169 0.0167 -0.0109
H19 -1.585 3.182 0.704 0.0345 -0.0278 0.0127
H20 3.273 0.442 3.060 0.0022 -0.0071 -0.0114
H21 3.379 4.041 6.034 -0.0007 -0.0059 -0.0117
H22 0.659 5.167 4.765 -0.0191 0.0236 -0.0114
H23 0.626 2.228 6.260 0.0060 0.0101 -0.0139
H24 4.302 3.051 -0.937 -0.0100 0.0010 0.0080
H25 5.579 4.414 1.600 0.0090 -0.0001 0.0196
H26 2.843 5.513 0.519 -0.0318 0.0442 -0.0086

## O=CCC(CC=O)c1ccc(C(F)(F)F)cc1

Energy above the relaxed shape: 0.0137 hartree

atom x y z Fx Fy Fz
O1 -0.125 -4.660 6.825 -0.0314 0.0174 -0.0241
C2 -2.085 -3.860 5.833 0.0106 -0.0264 0.0443
C3 -2.329 -2.351 3.511 0.0277 0.0264 -0.0075
C4 0.287 -1.767 2.293 -0.0222 0.0111 -0.0143
C5 1.431 -4.104 1.163 -0.0153 -0.0323 -0.0332
C6 4.123 -3.925 0.387 0.0207 0.0000 0.0091
O7 5.472 -2.168 0.964 -0.0016 -0.0008 -0.0047
C8 0.025 0.322 0.288 -0.0217 -0.0319 -0.0001
C9 1.583 2.372 0.346 0.0249 0.0201 0.0123
C10 1.431 4.265 -1.453 0.0008 0.0095 0.0041
C11 -0.393 4.088 -3.318 0.0041 0.0112 -0.0188
C12 -0.541 6.038 -5.372 -0.0182 0.0332 0.0253
F13 -2.954 6.389 -6.189 0.0135 -0.0058 0.0023
F14 0.229 8.364 -4.510 -0.0037 -0.0175 -0.0057
F15 0.855 5.509 -7.328 0.0105 -0.0064 -0.0185
C16 -1.952 2.020 -3.532 0.0054 -0.0309 0.0409
C17 -1.780 0.105 -1.663 0.0166 0.0242 -0.0082
H18 -3.935 -4.268 6.802 0.0104 0.0014 -0.0055
H19 -3.567 -3.326 2.216 -0.0065 -0.0029 -0.0048
H20 -3.241 -0.519 4.016 0.0020 -0.0134 -0.0023
H21 1.549 -1.081 3.727 0.0049 0.0029 0.0090
H22 1.278 -5.757 2.407 0.0021 0.0039 0.0025
H23 0.416 -4.788 -0.621 0.0061 0.0123 0.0207
H24 4.980 -5.585 -0.622 -0.0097 0.0080 0.0028
H25 3.019 2.545 1.833 -0.0074 -0.0030 -0.0071
H26 2.663 5.914 -1.323 -0.0048 -0.0064 -0.0028
H27 -3.317 1.802 -4.963 -0.0117 0.0030 -0.0164
H28 -2.965 -1.523 -1.808 -0.0061 -0.0068 0.0004

## F[C@H](Br)C[C@H]1CO1

Energy above the relaxed shape: 0.0086 hartree

atom x y z Fx Fy Fz
F1 4.345 1.242 -0.741 -0.0087 -0.0150 -0.0002
C2 2.918 -1.011 -0.837 0.0302 0.0387 -0.0222
Br3 4.458 -3.069 -3.490 -0.0073 0.0026 0.0054
C4 0.256 -0.330 -1.325 0.0018 0.0170 -0.0117
C5 -0.873 1.221 0.742 0.0259 0.0204 0.0095
C6 -3.398 0.748 1.685 -0.0154 0.0368 0.0136
O7 -1.313 -0.128 3.065 0.0105 -0.0071 0.0027
H8 3.260 -1.925 0.877 0.0026 -0.0178 0.0251
H9 -0.693 -2.051 -1.475 -0.0230 -0.0284 -0.0044
H10 0.126 0.663 -3.136 0.0005 -0.0014 0.0026
H11 0.094 3.080 1.040 -0.0154 -0.0167 -0.0023
H12 -4.457 2.311 2.621 0.0089 -0.0137 -0.0102
H13 -4.528 -0.627 0.784 -0.0106 -0.0154 -0.0079

## CC(=O)CCSC(=O)Cc1ccc(C)cc1

Energy above the relaxed shape: 0.0204 hartree

atom x y z Fx Fy Fz
C1 3.666 -2.606 1.345 -0.0374 -0.0207 -0.0182
C2 4.129 -2.798 -1.477 0.0437 0.0350 0.0098
O3 6.078 -1.853 -2.396 -0.0350 -0.0203 0.0109
C4 2.174 -4.021 -3.061 -0.0218 -0.0097 -0.0126
C5 2.028 -2.771 -5.719 -0.0109 -0.0530 -0.0021
S6 1.108 0.387 -5.576 -0.0176 0.0205 0.0061
C7 -2.102 -0.034 -4.559 -0.0164 -0.0256 0.0000
O8 -3.219 -2.092 -4.608 0.0228 0.0394 0.0013
C9 -3.269 2.365 -3.404 -0.0067 0.0003 -0.0120
C10 -2.612 2.383 -0.608 -0.0008 0.0043 -0.0244
C11 -3.847 0.734 1.030 0.0178 0.0098 0.0228
C12 -3.135 0.705 3.573 0.0066 0.0111 -0.0130
C13 -1.183 2.320 4.464 -0.0193 -0.0362 0.0227
C14 -0.411 2.128 7.230 -0.0419 0.0214 -0.0188
C15 0.030 3.841 2.800 -0.0171 0.0031 -0.0372
C16 -0.693 3.933 0.224 0.0108 0.0033 0.0240
H17 2.023 -1.366 1.695 0.0060 -0.0018 -0.0038
H18 3.045 -4.487 2.020 0.0065 0.0082 0.0010
H19 5.254 -1.917 2.305 0.0227 0.0069 0.0125
H20 2.701 -6.054 -3.233 -0.0030 0.0115 -0.0018
H21 0.254 -4.005 -2.147 0.0200 0.0019 -0.0072
H22 0.603 -3.901 -6.861 0.0189 0.0164 0.0106
H23 3.892 -2.873 -6.600 -0.0044 0.0027 -0.0007
H24 -2.489 4.088 -4.364 -0.0082 -0.0160 0.0086
H25 -5.362 2.234 -3.688 0.0186 0.0026 0.0010
H26 -5.266 -0.491 0.322 -0.0112 -0.0090 -0.0041
H27 -4.072 -0.548 4.862 -0.0026 -0.0035 0.0048
H28 0.476 0.421 7.617 0.0158 -0.0337 0.0064
H29 -2.103 2.292 8.443 0.0092 -0.0006 -0.0042
H30 0.846 3.609 7.654 0.0156 0.0192 0.0089
H31 1.443 5.059 3.417 0.0249 0.0186 0.0107
H32 0.323 5.254 -0.984 -0.0058 -0.0063 -0.0020

## Fc1cnn[nH]1

Energy above the relaxed shape: 0.1513 hartree

atom x y z Fx Fy Fz
F1 -0.491 3.354 1.756 0.0137 -0.0065 0.0018
C2 -0.077 1.168 0.649 -0.2077 0.1565 0.0048
C3 1.419 -0.457 0.325 0.4453 -0.0288 0.1687
N4 1.308 -2.427 -0.870 -0.0516 -0.0904 -0.0743
N5 -0.995 -2.166 -1.678 -0.0637 -0.0208 -0.0387
N6 -1.868 0.046 -0.753 -0.0612 -0.0053 -0.0285
H7 3.785 -0.209 1.454 -0.0718 -0.0009 -0.0303
H8 -3.630 0.633 -1.142 -0.0031 -0.0038 -0.0035

## OC[C@H]1CC[C@@H]1c1ccncc1

Energy above the relaxed shape: 0.3266 hartree

atom x y z Fx Fy Fz
O1 4.584 1.488 3.103 0.0762 -0.0133 0.0776
C2 2.808 3.076 2.528 -0.1861 0.0832 0.0284
C3 1.293 2.190 -0.026 0.0852 0.2379 0.0477
C4 3.160 2.255 -2.172 0.1172 0.1509 0.0249
C5 2.278 0.126 -3.148 -0.1272 -0.1380 -0.0833
C6 1.351 -0.278 -0.260 -0.1343 -0.1932 -0.1083
C7 -1.253 -1.751 -0.183 -0.0371 0.0932 -0.0523
C8 -3.850 -0.594 -1.701 0.0849 -0.1648 0.1600
C9 -6.040 -1.516 -0.885 -0.0234 -0.0307 -0.0367
N10 -6.241 -3.685 0.550 0.0077 -0.0035 0.0139
C11 -4.164 -4.624 1.583 -0.0265 -0.0164 0.0777
C12 -1.737 -3.504 1.502 0.0360 -0.0466 0.0151
H13 5.024 1.908 4.975 -0.0070 -0.0200 -0.0589
H14 2.913 5.472 3.082 0.0125 -0.0684 -0.0296
H15 0.764 2.693 3.933 0.0530 0.0087 -0.0206
H16 -0.160 3.667 -0.677 0.0061 -0.0389 0.0230
H17 5.247 1.958 -1.736 -0.0240 0.0049 0.0147
H18 3.257 3.951 -3.257 -0.0018 0.0167 -0.0144
H19 3.557 -1.315 -4.010 -0.0179 0.0115 -0.0001
H20 0.172 0.559 -4.397 0.0660 -0.0200 0.0284
H21 2.759 -1.389 0.328 0.0516 -0.0316 0.0467
H22 -3.651 0.822 -2.663 0.0209 0.1531 -0.1112
H23 -7.721 -0.892 -2.026 0.0087 -0.0066 0.0262
H24 -4.420 -6.045 3.468 0.0002 0.0285 -0.0644
H25 0.073 -4.213 2.487 -0.0406 0.0033 -0.0048

## N#C[C@H]1N[C@@H]1OC(F)(F)F

Energy above the relaxed shape: 0.0204 hartree

atom x y z Fx Fy Fz
N1 5.644 3.022 -0.103 0.0018 0.0019 -0.0007
C2 4.085 1.586 0.425 -0.0026 -0.0060 0.0015
C3 2.109 -0.149 1.144 0.0148 -0.0716 -0.0046
N4 0.470 0.478 3.316 0.0022 -0.0013 -0.0018
C5 -0.555 0.673 0.832 0.0010 -0.0025 -0.0013
O6 -2.413 -1.150 0.364 -0.0008 0.0001 0.0003
C7 -2.835 -1.629 -2.105 0.0000 -0.0004 -0.0003
F8 -0.796 -2.564 -3.256 -0.0001 0.0001 0.0000
F9 -3.507 0.446 -3.372 0.0000 0.0003 -0.0002
F10 -4.673 -3.293 -2.261 0.0000 0.0000 0.0001
H11 2.631 -2.531 0.933 -0.0167 0.0796 0.0065
H12 0.883 2.206 4.026 0.0005 0.0001 0.0007
H13 -0.955 2.506 0.019 0.0000 -0.0002 -0.0002

## C=C[C@H](OC/C=C\c1ccncc1)C(F)F

Energy above the relaxed shape: 0.0817 hartree

atom x y z Fx Fy Fz
C1 -0.402 3.389 -2.250 0.0214 0.0380 0.0922
C2 0.424 4.186 0.111 0.0098 -0.0551 -0.0849
C3 2.291 2.712 1.559 0.0098 0.0058 -0.0142
O4 1.293 2.111 3.885 -0.0165 -0.0110 0.0428
C5 -0.762 0.208 3.938 0.0139 0.0404 -0.0870
C6 0.442 -2.207 3.543 0.0356 -0.0846 0.0104
C7 0.365 -3.917 1.561 -0.0664 0.1027 0.0160
C8 -1.265 -3.418 -0.699 0.1074 -0.0279 -0.0476
C9 -3.593 -2.490 -0.758 -0.0768 0.0047 0.0719
C10 -4.906 -2.168 -2.917 0.0459 -0.0005 -0.0747
N11 -3.698 -2.556 -5.201 -0.1138 0.0303 0.0227
C12 -1.503 -3.451 -5.197 0.0802 -0.0185 -0.0656
C13 0.013 -3.821 -3.231 -0.0455 0.0036 0.1212
C14 4.859 4.052 2.031 -0.0519 0.0081 0.0219
F15 6.116 4.430 -0.104 0.0064 0.0014 -0.0043
F16 4.323 6.357 3.151 0.0100 -0.0065 -0.0103
H17 0.137 1.651 -2.862 0.0145 -0.0478 -0.0204
H18 -1.722 4.401 -3.252 -0.0257 0.0235 -0.0236
H19 0.116 5.934 0.787 -0.0217 0.0592 0.0229
H20 2.779 1.059 0.522 0.0054 -0.0212 -0.0121
H21 -1.674 0.458 5.636 -0.0172 0.0033 0.0394
H22 -2.117 0.662 2.296 0.0184 -0.0041 0.0274
H23 1.706 -2.903 5.157 -0.0167 0.0163 -0.0225
H24 1.369 -5.526 1.578 0.0378 -0.0530 0.0026
H25 -4.792 -2.299 1.026 0.0242 -0.0007 -0.0209
H26 -6.739 -1.458 -3.100 -0.0251 0.0075 0.0047
H27 -0.603 -3.800 -7.037 -0.0087 0.0012 -0.0002
H28 1.838 -4.543 -3.159 0.0286 -0.0102 -0.0093
H29 5.843 2.967 3.430 0.0168 -0.0049 0.0017